# Computed proton affinities (gas phase, 298.15 K, from a machine-learned potential, ±0.5 kcal/mol)

## C#CN1CC(CC)C1

ion formed	atom	proton affinity (kcal/mol)
C#C[NH+]1CC(CC)C1	N	212.7

## Nc1ccc(OO)cc1

ion formed	atom	proton affinity (kcal/mol)
[NH3+]c1ccc(OO)cc1	N	212.6

## C[SiH2]CC(=O)O

ion formed	atom	proton affinity (kcal/mol)
C[SiH2]CC(O)=[OH+]	O	198.1

## CN(C)CCCCCF

ion formed	atom	proton affinity (kcal/mol)
C[NH+](C)CCCCCF	N	234.9

## OB(O)CP

ion formed	atom	proton affinity (kcal/mol)
OB(O)C[PH3+]	P	212.0
OB([OH2+])CP	O	180.8